Calculated bond dissociation enthalpy by substituent (isolated molecules, 298.15 K, from a machine-learned potential, ±0.02 eV):

| substituent | molecule | product | bond dissociation enthalpy (eV) |
| --- | --- | --- | --- |
| silyl | C[Si](C)(C)c1cccc([SiH3])c1 | C[Si](C)(C)c1[c]ccc([SiH3])c1 + [H] | 4.791 |
| H | trimethylsilylbenzene (C[Si](C)(C)c1ccccc1) | C[Si](C)(C)c1[c]cccc1 + [H] | 4.796 |
| dimethylphosphino | CP(C)c1cccc([Si](C)(C)C)c1 | CP(C)c1cc[c]c([Si](C)(C)C)c1 + [H] | 4.799 |
| methoxycarbonyl | COC(=O)c1cccc([Si](C)(C)C)c1 | COC(=O)c1cc[c]c([Si](C)(C)C)c1 + [H] | 4.805 |
| carboxy | C[Si](C)(C)c1cccc(C(=O)O)c1 | C[Si](C)(C)c1[c]ccc(C(=O)O)c1 + [H] | 4.806 |
| ethynyl | C#Cc1cccc([Si](C)(C)C)c1 | C#Cc1cc[c]c([Si](C)(C)C)c1 + [H] | 4.812 |
| 4-chlorophenyl | C[Si](C)(C)c1cccc(-c2ccc(Cl)cc2)c1 | C[Si](C)(C)c1[c]ccc(-c2ccc(Cl)cc2)c1 + [H] | 4.816 |
| chloromethyl | C[Si](C)(C)c1cccc(CCl)c1 | C[Si](C)(C)c1[c]ccc(CCl)c1 + [H] | 4.823 |
| vinyl | C=Cc1cccc([Si](C)(C)C)c1 | C=Cc1cc[c]c([Si](C)(C)C)c1 + [H] | 4.825 |
| bromo | C[Si](C)(C)c1cccc(Br)c1 | C[Si](C)(C)c1[c]ccc(Br)c1 + [H] | 4.828 |

| substituent | molecule | product | bond dissociation enthalpy (eV) |
| --- | --- | --- | --- |
| ethyl | ethylcyclopentane (CCC1CCCC1) | CCC1C[CH]CC1 + [H] | 4.163 |
| H | cyclopentane (C1CCCC1) | [CH]1CCCC1 + [H] | 4.166 |
| aminomethyl | aminomethylcyclopentane (NCC1CCCC1) | NCC1C[CH]CC1 + [H] | 4.167 |
| benzyl | benzylcyclopentane (c1ccc(CC2CCCC2)cc1) | [CH]1CCC(Cc2ccccc2)C1 + [H] | 4.170 |
| cyclopropyl | cyclopropylcyclopentane (C1CCC(C2CC2)C1) | [CH]1CCC(C2CC2)C1 + [H] | 4.171 |
| ethynyl | ethynylcyclopentane (C#CC1CCCC1) | C#CC1C[CH]CC1 + [H] | 4.172 |
| mercapto | mercaptocyclopentane (SC1CCCC1) | SC1C[CH]CC1 + [H] | 4.177 |
| methylthio | methylthiocyclopentane (CSC1CCCC1) | CSC1C[CH]CC1 + [H] | 4.179 |
| fluoro | fluorocyclopentane (FC1CCCC1) | FC1C[CH]CC1 + [H] | 4.187 |
| acetoxy | acetoxycyclopentane (CC(=O)OC1CCCC1) | CC(=O)OC1C[CH]CC1 + [H] | 4.187 |
| methoxycarbonyl | methoxycarbonylcyclopentane (COC(=O)C1CCCC1) | COC(=O)C1C[CH]CC1 + [H] | 4.190 |
| bromo | bromocyclopentane (BrC1CCCC1) | BrC1C[CH]CC1 + [H] | 4.201 |

| substituent | molecule | product | bond dissociation enthalpy (eV) |
| --- | --- | --- | --- |
| cyclopropyl | (4-aminophenyl)cyclopropane (Nc1ccc(C2CC2)cc1) | Nc1[c]cc(C2CC2)cc1 + [H] | 4.898 |
| methoxy | COc1ccc(N)cc1 | COc1c[c]c(N)cc1 + [H] | 4.899 |
| methyl | Cc1ccc(N)cc1 | Cc1c[c]c(N)cc1 + [H] | 4.899 |
| ethyl | CCc1ccc(N)cc1 | CCc1c[c]c(N)cc1 + [H] | 4.899 |
| hydroxy | Nc1ccc(O)cc1 | Nc1[c]cc(O)cc1 + [H] | 4.906 |
| formyl | Nc1ccc(C=O)cc1 | Nc1[c]cc(C=O)cc1 + [H] | 4.914 |
| fluoromethyl | Nc1ccc(CF)cc1 | Nc1[c]cc(CF)cc1 + [H] | 4.916 |
| carbamoyl | NC(=O)c1ccc(N)cc1 | NC(=O)c1c[c]c(N)cc1 + [H] | 4.919 |
| methoxycarbonyl | COC(=O)c1ccc(N)cc1 | COC(=O)c1c[c]c(N)cc1 + [H] | 4.921 |
| trifluoromethyl | Nc1ccc(C(F)(F)F)cc1 | Nc1[c]cc(C(F)(F)F)cc1 + [H] | 4.935 |
| peroxycarboxy | Nc1ccc(C(=O)OO)cc1 | Nc1[c]cc(C(=O)OO)cc1 + [H] | 4.936 |
| cyano | N#Cc1ccc(N)cc1 | N#Cc1c[c]c(N)cc1 + [H] | 4.938 |